## Electron affinities of radicals, computed (gas phase, 298.15 K, ±2 kJ/mol)

radical: anion, electron affinity (kJ/mol)
- C=C[C](C=O)OC=Cc1ccco1: C=C[C-](C=O)OC=Cc1ccco1, 200.6
- [C]#CCC(=S)OCc1ccc([N+](=O)[O-])cc1: [C-]#CCC(=S)OCc1ccc([N+](=O)[O-])cc1, 351.0
- C=CC(COC)SC=CC([O])=O: C=CC(COC)SC=CC(=O)[O-], 340.4
- [NH]C1CCCC(C(F)(F)F)C1: [NH-]C1CCCC(C(F)(F)F)C1, 119.7
- [CH2]C(=O)OC(O)CC#CC: [CH2-]C(=O)OC(O)CC#CC, 210.5
- [CH2]C(=O)CC(O)CN: [CH2-]C(=O)CC(O)CN, 237.9
- CC(=O)[CH]C(O)CN: CC(=O)[CH-]C(O)CN, 227.1
- CC(=O)CC([O])CN: CC(=O)CC([O-])CN, 251.6
- CN1CCO[C](C#N)C1: CN1CCO[C-](C#N)C1, 126.6
- [O]Cc1ccoc1: [O-]Cc1ccoc1, 200.9